Computed positions (Å) and forces (eV/Å, ±0.009), distorted molecules. Atoms in the order of the SMILES, hydrogens last

## C/N=C(/CC(N)=O)c1ccc(Cl)cc1

Energy above the relaxed shape: 11.913 eV

atom x y z Fx Fy Fz
C1 -0.738 -2.493 0.596 2.262 4.010 -11.348
N2 0.578 -1.713 0.358 -5.825 -22.652 12.041
C3 0.792 -0.807 -0.162 1.547 22.993 -8.856
C4 2.102 0.056 0.196 -1.204 -7.483 -9.794
C5 2.272 0.334 1.426 3.585 12.493 15.132
N6 2.452 -0.425 2.586 -2.688 -5.633 -19.199
O7 2.471 1.720 1.745 -1.383 -5.685 -1.970
C8 -0.367 0.195 -0.644 0.899 1.701 -0.510
C9 -1.211 -0.250 -1.704 -0.295 0.889 2.166
C10 -2.324 0.430 -2.132 11.640 9.267 12.189
C11 -2.351 1.833 -1.736 0.505 -6.662 -1.448
Cl12 -3.568 2.673 -2.249 -4.672 3.598 -2.157
C13 -1.509 2.305 -0.863 2.671 5.149 6.332
C14 -0.522 1.593 -0.133 1.852 -2.663 -0.439
H15 -0.722 -2.882 1.410 0.409 -4.429 9.696
H16 -0.794 -3.250 -0.206 0.538 -0.112 0.539
H17 -1.622 -1.979 0.372 -1.070 1.638 0.215
H18 2.792 -0.763 -0.103 0.325 0.462 0.087
H19 2.109 0.724 -0.583 0.607 2.431 -0.692
H20 2.278 -1.363 2.060 0.521 0.843 3.108
H21 2.536 -0.344 3.425 1.041 2.203 11.841
H22 -1.178 -1.239 -2.023 0.667 -1.691 -0.518
H23 -2.805 0.080 -2.729 -10.433 -6.729 -12.114
H24 -1.757 3.434 -0.397 0.785 -2.959 -1.629
H25 0.234 2.013 0.760 -2.284 -0.977 -2.672

## C=C[C@H](S/C=C\OC(C)=O)C1CC1

Energy above the relaxed shape: 6.885 eV

atom x y z Fx Fy Fz
C1 -1.622 2.756 -1.220 4.699 5.560 4.224
C2 -0.366 2.420 -0.893 -4.492 -5.935 -4.460
C3 0.149 1.066 -1.279 -6.048 -3.387 -0.441
S4 0.445 -0.067 0.248 1.330 0.541 -1.430
C5 -1.092 -0.109 0.921 -2.276 -1.339 5.463
C6 -1.379 -0.804 2.255 13.192 2.363 -12.441
O7 -0.270 -1.570 2.657 -1.830 2.274 -1.578
C8 -0.572 -2.230 3.710 6.196 -4.882 2.645
C9 0.719 -3.169 4.171 -6.552 -2.490 -4.965
O10 -1.552 -2.338 4.311 -4.562 0.760 1.500
C11 1.238 0.933 -2.193 3.775 5.289 3.234
C12 1.496 -0.194 -2.935 2.037 -5.450 -6.475
C13 1.109 1.165 -3.686 -3.186 -1.966 2.172
H14 -1.746 3.810 -0.804 -1.028 -1.327 -1.000
H15 -2.324 2.248 -1.683 -2.968 -2.439 -2.134
H16 0.331 2.863 -0.429 4.340 4.496 3.599
H17 -0.845 0.456 -1.875 2.484 1.561 1.694
H18 -1.779 0.665 0.538 0.005 -0.768 0.364
H19 -2.188 -0.706 2.601 -10.914 0.537 5.722
H20 0.325 -3.910 4.858 0.531 0.371 0.272
H21 1.410 -2.529 4.360 4.764 3.426 1.949
H22 0.913 -3.630 3.146 0.267 0.131 1.515
H23 2.112 1.515 -1.569 -1.207 -1.541 -2.052
H24 2.655 -0.547 -3.386 -3.467 1.052 2.083
H25 0.698 -1.096 -3.155 2.054 2.482 1.125
H26 1.777 1.712 -4.240 1.732 0.948 -0.837
H27 0.042 1.267 -4.007 1.120 -0.269 0.249

## O=[N+]([O-])NCCCCBr

Energy above the relaxed shape: 7.578 eV

atom x y z Fx Fy Fz
O1 -1.361 -1.155 1.330 2.674 -0.746 5.687
N2 -1.847 -1.100 0.320 -9.101 2.142 -10.597
O3 -3.106 -0.784 -0.049 2.263 -0.502 3.012
N4 -1.276 -1.338 -0.934 7.679 -2.486 5.945
C5 0.316 -1.173 -0.543 -0.274 1.149 -13.748
C6 0.888 0.426 -1.101 -11.099 -3.217 4.369
C7 0.297 1.143 0.050 -2.842 8.505 -2.183
C8 0.570 1.104 1.426 5.277 -2.588 3.540
Br9 2.942 1.181 1.415 -1.291 0.190 0.117
H10 -1.624 -0.879 -1.702 -1.308 1.755 -1.381
H11 0.514 -1.549 0.335 1.064 -1.534 4.460
H12 0.959 -1.864 -1.556 -2.039 1.438 3.488
H13 1.782 0.288 -1.162 10.445 -0.950 0.202
H14 0.557 0.748 -2.050 -1.209 -0.094 -0.821
H15 0.538 2.379 -0.186 -0.908 -2.768 0.379
H16 -0.923 1.237 0.165 2.346 -0.573 -1.219
H17 0.478 1.972 2.191 -0.426 -1.896 -1.694
H18 0.809 0.015 1.761 -1.251 2.177 0.447